Geometry and vibrations (computed, gas phase, Å, at the energy minimum)

**C=C/C=C\OCF, C5H7FO**

14
C=C/C=C\OCF
H 2.1622 -2.7426 0.3789
H 1.4390 0.1602 1.0607
H 0.0856 -1.9499 -0.7892
H -1.9261 1.9948 -1.3972
C -0.6873 -0.0459 -0.5903
H -1.5293 -0.2131 -1.2492
C 1.3419 -0.8073 0.5860
C -1.6578 2.0409 -0.3408
C 0.2158 -0.9893 -0.3104
H 3.0639 -1.5990 1.5169
O -0.5971 1.2111 -0.0494
H -1.3764 3.0414 -0.0304
F -2.7730 1.6665 0.3726
C 2.2387 -1.7677 0.8418

Harmonic vibrations (cm^-1): 30, 112, 133, 150, 346, 372, 401, 551, 685, 742, 786, 916, 918, 928, 1001, 1028, 1050, 1168, 1191, 1220, 1266, 1318, 1327, 1398, 1449, 1479, 1539, 1651, 1716, 3057, 3148, 3160, 3178, 3185, 3201, 3245
Zero-point energy: 70.1 kcal/mol
Entropy at 298.15 K (vibrations below 60 cm^-1 counted as 60): 361.4 J/(mol K)
Rotational constants (GHz): 9.583, 1.061, 1.032

**C=C/C=C/OCS(C)(=O)=O, C6H10O3S**

20
C=C/C=C/OCS(C)(=O)=O
H -1.7110 1.8395 0.7007
H -2.5917 -0.7946 -0.9490
C -2.5854 1.3384 1.1059
H 3.1104 -0.8950 0.2518
H 0.6449 -1.1411 0.4191
H -2.8255 1.7243 2.0939
C 0.5830 -0.4670 -0.4251
S -2.2019 -0.3664 1.3396
H 5.0832 0.0380 -0.8227
H -1.4705 -1.9620 -0.1964
C 1.6483 0.0721 -1.0217
O -3.3987 -1.0847 1.6636
C 3.0008 -0.2248 -0.5932
H 4.0151 0.9556 -2.0197
C -1.7211 -0.9043 -0.3071
O -1.0489 -0.4510 2.1879
O -0.6839 -0.1406 -0.8462
C 4.0934 0.2830 -1.1760
H 1.5011 0.7558 -1.8487
H -3.4417 1.4247 0.4434

Harmonic vibrations (cm^-1): 26, 50, 86, 137, 154, 182, 196, 244, 287, 322, 346, 380, 450, 479, 509, 575, 663, 695, 796, 843, 910, 933, 940, 966, 972, 995, 1023, 1046, 1169, 1188, 1211, 1273, 1302, 1321, 1336, 1355, 1358, 1385, 1456, 1461, 1464, 1469, 1654, 1716, 3050, 3064, 3143, 3150, 3158, 3171, 3177, 3179, 3193, 3247
Zero-point energy: 98.4 kcal/mol
Entropy at 298.15 K (vibrations below 60 cm^-1 counted as 60): 443.6 J/(mol K)
Rotational constants (GHz): 3.146, 0.470, 0.460